Calculated electron affinities of radicals (isolated molecules, 298.15 K, machine-learned potential, ±1.9 kJ/mol):

| radical | anion | electron affinity (kJ/mol) |
| --- | --- | --- |
| C=CC=C([O])C(=O)S | C=CC=C([O-])C(=O)S | 245.1 |
| C=CC=C(O)C(=O)[S] | C=CC=C(O)C(=O)[S-] | 338.8 |